Computed enthalpies of isomers of C14H14F3N3 (isolated molecules, 298.15 K, from a machine-learned potential, ±1.3 kJ/mol)

isomer: ΔH relative to the lowest isomer listed (kJ/mol)
- F/C=C\CN(c1ncccn1)[C@H]1CC[C@H]1C#CC(F)F: 2
- F/C=C/CN(c1ncccn1)[C@H]1CC[C@H]1C#CC(F)F: 1
- F/C=C\CN(c1ncccn1)[C@H]1CC[C@@H]1C#CC(F)F: 0
- F/C=C/CN(c1ncccn1)[C@H]1CC[C@@H]1C#CC(F)F: 0